Reaction energies (calculated, gas phase, 298.15 K, machine-learned potential, ±4 kJ/mol)

reaction	type	heat of reaction (kJ/mol)	ΔG (kJ/mol)
Oc1ccc2n[nH]cc2n1 + chlorine (ClCl) -> Oc1cc(Cl)c2n[nH]cc2n1 + hydrogen chloride (Cl)	chlorination of the aromatic ring	-117.2	-115.2
Oc1cccc(C=Nc2cccc3ncncc23)c1 + nitric acid (O[N+](=O)[O-]) -> O=[N+]([O-])c1cc(N=Cc2cccc(O)c2)c2cncnc2c1 + water (O)	nitration of the aromatic ring with nitric acid	-119.9	-113.4
Oc1cccc(CCl)c1OC(F)(F)F + nitric acid (O[N+](=O)[O-]) -> O=[N+]([O-])c1ccc(O)c(OC(F)(F)F)c1CCl + water (O)	nitration of the aromatic ring with nitric acid	-107.3	-99.8
Oc1cccc(CNC2CCc3nnsc3N2)c1 + methane (C) -> CNC1CCc2nnsc2N1 + Cc1cccc(O)c1	exchange of groups with methane	29.5	10.5